Vibrations, calculated (gas phase, harmonic)

NC(=O)[C@H]1C[C@H]2C[C@@H](COC3CCC3)C[C@H]2CO1, C14H23NO3:

Harmonic vibrations (cm^-1): 17, 34, 37, 49, 70, 104, 136, 151, 170, 187, 221, 257, 280, 285, 313, 334, 367, 416, 428, 443, 460, 493, 506, 563, 578, 631, 641, 688, 706, 738, 774, 794, 820, 832, 878, 885, 915, 925, 930, 931, 955, 956, 985, 994, 1021, 1044, 1049, 1062, 1074, 1084, 1091, 1106, 1115, 1134, 1158, 1163, 1180, 1185, 1196, 1198, 1227, 1247, 1250, 1251, 1256, 1263, 1272, 1275, 1280, 1288, 1304, 1312, 1325, 1337, 1347, 1360, 1365, 1367, 1385, 1390, 1399, 1416, 1422, 1440, 1478, 1484, 1492, 1500, 1504, 1510, 1517, 1522, 1607, 1767, 2962, 2988, 2992, 2992, 3003, 3023, 3037, 3040, 3048, 3054, 3060, 3063, 3074, 3077, 3095, 3097, 3101, 3110, 3124, 3133, 3144, 3606, 3750
Zero-point energy: 954 kJ/mol
Entropy at 298.15 K (vibrations below 60 cm^-1 counted as 60): 558.3 J/(mol K)
Rotational constants (GHz): 0.746, 0.178, 0.162

NC(=O)[C@H]1C[C@H]2C[C@](NCO)(OC3(F)CC3)C[C@H](Br)[C@@]21Br, C13H19Br2FN2O3:

Harmonic vibrations (cm^-1): 36, 52, 55, 66, 71, 87, 115, 117, 126, 132, 156, 171, 182, 194, 220, 226, 260, 285, 312, 315, 341, 370, 383, 398, 441, 451, 455, 467, 482, 502, 518, 550, 553, 578, 596, 610, 623, 656, 707, 724, 744, 768, 786, 824, 862, 887, 894, 918, 924, 970, 983, 1006, 1020, 1034, 1041, 1047, 1056, 1064, 1092, 1097, 1101, 1108, 1112, 1122, 1155, 1183, 1195, 1198, 1211, 1226, 1233, 1243, 1252, 1274, 1285, 1292, 1308, 1327, 1329, 1356, 1377, 1393, 1401, 1410, 1440, 1443, 1444, 1477, 1489, 1493, 1498, 1516, 1546, 1627, 1767, 3037, 3045, 3070, 3072, 3076, 3079, 3096, 3127, 3133, 3137, 3139, 3161, 3163, 3259, 3268, 3566, 3603, 3741, 3828
Zero-point energy: 844 kJ/mol
Entropy at 298.15 K (vibrations below 60 cm^-1 counted as 60): 639.6 J/(mol K)
Rotational constants (GHz): 0.341, 0.158, 0.125

NC(=O)[C@H]1C[C@H]2C[C@H]2C1, C7H11NO:

Harmonic vibrations (cm^-1): 28, 56, 158, 207, 264, 294, 352, 445, 552, 586, 634, 673, 751, 783, 817, 841, 876, 903, 936, 997, 1011, 1025, 1039, 1067, 1090, 1096, 1114, 1142, 1209, 1215, 1246, 1283, 1294, 1328, 1336, 1353, 1392, 1434, 1491, 1497, 1510, 1626, 1762, 3038, 3057, 3060, 3107, 3110, 3128, 3182, 3191, 3225, 3609, 3754
Zero-point energy: 456 kJ/mol
Entropy at 298.15 K (vibrations below 60 cm^-1 counted as 60): 383.9 J/(mol K)
Rotational constants (GHz): 3.818, 1.042, 1.036

NC(=O)[C@@H]1C[C@H]2C[C@H]2C1, C7H11NO:

Harmonic vibrations (cm^-1): 20, 114, 118, 193, 290, 296, 342, 428, 585, 596, 618, 635, 742, 802, 831, 848, 880, 904, 940, 995, 998, 1028, 1063, 1069, 1086, 1104, 1118, 1128, 1191, 1203, 1255, 1285, 1304, 1333, 1336, 1354, 1404, 1438, 1495, 1498, 1511, 1626, 1765, 3048, 3050, 3056, 3098, 3103, 3137, 3186, 3194, 3227, 3612, 3756
Zero-point energy: 456 kJ/mol
Entropy at 298.15 K (vibrations below 60 cm^-1 counted as 60): 381.0 J/(mol K)
Rotational constants (GHz): 3.847, 1.040, 1.036

NC(=O)[C@H]1C[C@H]2C[C@H]3CCNCC[C@@H]3[C@]2(S(N)(=O)=O)CS1, C13H23N3O3S2:

Harmonic vibrations (cm^-1): 26, 39, 54, 69, 88, 107, 146, 158, 178, 199, 206, 220, 241, 249, 267, 284, 305, 323, 324, 337, 356, 375, 393, 417, 420, 448, 457, 470, 486, 520, 540, 564, 578, 597, 610, 619, 664, 707, 712, 759, 771, 783, 799, 815, 851, 882, 887, 908, 922, 936, 954, 961, 1007, 1022, 1037, 1053, 1059, 1081, 1088, 1101, 1114, 1118, 1119, 1146, 1158, 1172, 1175, 1193, 1195, 1212, 1222, 1240, 1251, 1269, 1275, 1284, 1296, 1311, 1326, 1328, 1350, 1362, 1366, 1372, 1376, 1379, 1383, 1386, 1402, 1412, 1420, 1429, 1474, 1484, 1488, 1491, 1498, 1502, 1507, 1512, 1591, 1629, 1764, 2932, 2960, 2965, 3024, 3031, 3036, 3046, 3058, 3059, 3061, 3074, 3076, 3081, 3087, 3088, 3113, 3117, 3126, 3529, 3562, 3572, 3641, 3722
Zero-point energy: 983 kJ/mol
Entropy at 298.15 K (vibrations below 60 cm^-1 counted as 60): 603.3 J/(mol K)
Rotational constants (GHz): 0.531, 0.179, 0.170

NC(=O)[C@H]1C[C@H]2C[C@@H]3CCNCC[C@H]3[C@]2(S(N)(=O)=O)CS1, C13H23N3O3S2:

Harmonic vibrations (cm^-1): 35, 47, 71, 83, 92, 126, 150, 156, 180, 188, 202, 222, 234, 264, 280, 299, 309, 321, 334, 352, 359, 362, 392, 415, 425, 454, 464, 488, 495, 526, 537, 546, 558, 588, 599, 638, 661, 672, 699, 741, 762, 772, 782, 835, 855, 886, 894, 899, 914, 933, 946, 964, 1009, 1034, 1041, 1064, 1070, 1074, 1084, 1101, 1106, 1124, 1125, 1142, 1158, 1176, 1178, 1188, 1196, 1205, 1225, 1239, 1240, 1267, 1274, 1286, 1286, 1312, 1322, 1324, 1334, 1346, 1349, 1368, 1379, 1382, 1388, 1394, 1395, 1404, 1426, 1430, 1456, 1484, 1485, 1487, 1490, 1502, 1507, 1511, 1567, 1625, 1770, 2928, 2946, 2951, 2981, 3010, 3016, 3043, 3043, 3056, 3059, 3061, 3079, 3080, 3104, 3111, 3115, 3133, 3161, 3511, 3560, 3591, 3632, 3728
Zero-point energy: 982 kJ/mol
Entropy at 298.15 K (vibrations below 60 cm^-1 counted as 60): 598.2 J/(mol K)
Rotational constants (GHz): 0.503, 0.182, 0.165